Computed bond dissociation enthalpy by substituent (isolated molecules, 298.15 K, ±0.6 kcal/mol)

substituent: molecule, product, bond dissociation enthalpy (kcal/mol)
- vinyl: C=CCC(N)(O)c1ccc(C#N)cc1, C=C[CH]C(N)(O)c1ccc(C#N)cc1 + [H], 89.9
- methylthio: CSCC(N)(O)c1ccc(C#N)cc1, CS[CH]C(N)(O)c1ccc(C#N)cc1 + [H], 95.6
- carbamoyl: N#Cc1ccc(C(N)(O)CC(N)=O)cc1, N#Cc1ccc(C(N)(O)[CH]C(N)=O)cc1 + [H], 97.6
- cyclopropyl: N#Cc1ccc(C(N)(O)CC2CC2)cc1, N#Cc1ccc(C(N)(O)[CH]C2CC2)cc1 + [H], 97.9
- dimethylphosphino: CP(C)CC(N)(O)c1ccc(C#N)cc1, CP(C)[CH]C(N)(O)c1ccc(C#N)cc1 + [H], 98.0
- tert-butyl: CC(C)(C)CC(N)(O)c1ccc(C#N)cc1, CC(C)(C)[CH]C(N)(O)c1ccc(C#N)cc1 + [H], 98.2
- methoxymethyl: COCCC(N)(O)c1ccc(C#N)cc1, COC[CH]C(N)(O)c1ccc(C#N)cc1 + [H], 101.6
- H: CC(N)(O)c1ccc(C#N)cc1, [CH2]C(N)(O)c1ccc(C#N)cc1 + [H], 102.7